**Bonds broken and formed, calculated (isolated molecules, 298.15 K, bond dissociation enthalpies in kcal/mol, from a machine-learned potential, ±0.5 kcal/mol)**

CC(Br)CC(=O)O + chlorine (ClCl) → O=C(O)CC(Br)CCl + hydrogen chloride (Cl): ΔH -27.4 kcal/mol
  broken: C-H in CC(Br)CC(=O)O 100.3, Cl-Cl in chlorine (ClCl) 57.8
  formed: C-Cl in O=C(O)CC(Br)CCl 82.5, H-Cl in hydrogen chloride (Cl) 103.0